Bonds broken and formed, calculated (gas phase, 298.15 K, bond dissociation enthalpies in kcal/mol, from a machine-learned potential, ±0.5 kcal/mol)

COCC=C(C)CN + Br -> CBr + COCC=CCN; broken C-C in COCC=C(C)CN 98.3, Br-H in Br 87.2; formed C-Br in CBr 70.2, C-H in COCC=CCN 108.2; ΔH 185.5 - 178.4 = 7.1 kcal/mol